## Computed effects of one substituent (gas phase, 298.15 K, machine-learned potential, ±0.5 kcal/mol)

### Bond dissociation enthalpy

substituent: molecule; product; bond dissociation enthalpy (kcal/mol)
- cyano: N#CC(=O)CC(=O)C(F)F; [CH2]C(=O)C#N + O=[C]C(F)F; 76.2
- H: O=CCC(=O)C(F)F; [CH2]C=O + O=[C]C(F)F; 77.8
- 2-hydroxyethyl: O=C(CCO)CC(=O)C(F)F; [CH2]C(=O)CCO + O=[C]C(F)F; 79.3
- methoxymethyl: COCC(=O)CC(=O)C(F)F; [CH2]C(=O)COC + O=[C]C(F)F; 80.1
- acetoxy: CC(=O)OC(=O)CC(=O)C(F)F; [CH2]C(=O)OC(C)=O + O=[C]C(F)F; 80.7
- hydroxy: O=C(O)CC(=O)C(F)F; [CH2]C(=O)O + O=[C]C(F)F; 80.7

### Deprotonation enthalpy

substituent: molecule; product; deprotonation enthalpy (kcal/mol)
- ethynyl: C#CC(O)C(=O)C[N+](=O)[O-]; C#C[C-](O)C(=O)C[N+](=O)[O-]; 328.1
- cyanomethyl: N#CCC(O)C(=O)C[N+](=O)[O-]; N#CC[C-](O)C(=O)C[N+](=O)[O-]; 334.8
- 4-methoxyphenyl: COc1ccc(C(O)C(=O)C[N+](=O)[O-])cc1; COc1ccc([C-](O)C(=O)C[N+](=O)[O-])cc1; 336.7
- isopropenyl: C=C(C)C(O)C(=O)C[N+](=O)[O-]; C=C(C)[C-](O)C(=O)C[N+](=O)[O-]; 337.2
- cyclobutyl: O=C(C[N+](=O)[O-])C(O)C1CCC1; O=C(C[N+](=O)[O-])[C-](O)C1CCC1; 342.8
- H: O=C(CO)C[N+](=O)[O-]; O=C([CH-]O)C[N+](=O)[O-]; 343.6
- 2-hydroxyethyl: O=C(C[N+](=O)[O-])C(O)CCO; O=C(C[N+](=O)[O-])[C-](O)CCO; 344.4

### Proton affinity

substituent: molecule; product; proton affinity (kcal/mol)
- cyano: CC(C)CSCC#N; CC(C)C[SH+]CC#N; 190.4
- trifluoromethyl: CC(C)CSCC(F)(F)F; CC(C)C[SH+]CC(F)(F)F; 193.8
- bromo: CC(C)CSCBr; CC(C)C[SH+]CBr; 195.6
- chloro: CC(C)CSCCl; CC(C)C[SH+]CCl; 195.9
- methylsulfonyl: CC(C)CSCS(C)(=O)=O; CC(C)C[SH+]CS(C)(=O)=O; 198.1
- formyl: CC(C)CSCC=O; CC(C)C[SH+]CC=O; 201.2
- carboxy: CC(C)CSCC(=O)O; CC(C)C[SH+]CC(=O)O; 201.4
- ethynyl: C#CCSCC(C)C; C#CC[SH+]CC(C)C; 202.0
- acetoxy: CC(=O)OCSCC(C)C; CC(=O)OC[SH+]CC(C)C; 203.1
- methylthio: CSCSCC(C)C; CSC[SH+]CC(C)C; 203.8
- 4-chlorophenyl: CC(C)CSCc1ccc(Cl)cc1; CC(C)C[SH+]Cc1ccc(Cl)cc1; 205.1
- acetyl: CC(=O)CSCC(C)C; CC(=O)C[SH+]CC(C)C; 205.7
- methyl: CCSCC(C)C; CC[SH+]CC(C)C; 206.1
- amino: CC(C)CSCN; CC(C)C[SH+]CN; 206.2
- carbamoyl: CC(C)CSCC(N)=O; CC(C)C[SH+]CC(N)=O; 206.8
- acetamido: CC(=O)NCSCC(C)C; CC(=O)NC[SH+]CC(C)C; 207.0
- phenyl: CC(C)CSCc1ccccc1; CC(C)C[SH+]Cc1ccccc1; 208.1
- tert-butyl: CC(C)CSCC(C)(C)C; CC(C)C[SH+]CC(C)(C)C; 209.0
- 4-methylphenyl: Cc1ccc(CSCC(C)C)cc1; Cc1ccc(C[SH+]CC(C)C)cc1; 209.5
- benzyl: CC(C)CSCCc1ccccc1; CC(C)C[SH+]CCc1ccccc1; 210.6